# Calculated tautomeric equilibria (gas phase, 298.15 K, from a machine-learned potential, ±1.4 kJ/mol)

tautomer A: tautomer B; ΔH (A to B) (kJ/mol); ΔG (A to B) (kJ/mol); B at equilibrium (%)
OOC(O)=CCF: O=C(CCF)OO; -108.2; -106.2; >99